Computed positions (Å), a relaxed molecule. Atoms in the order of the SMILES, hydrogens last

## COC[C@@H](O)/C=C/C#N

Bonds of each atom but hydrogen, with their lengths:
C1: O2 1.413, H10 1.085, H11 1.093, H12 1.094
O2: C1 1.413, C3 1.409
C3: O2 1.409, C4 1.519, H13 1.097, H14 1.096
C4: C3 1.519, O5 1.408, C6 1.491, H15 1.098
O5: C4 1.408, H16 0.961
C6: C4 1.491, C7 1.335, H17 1.084
C7: C6 1.335, C8 1.429, H18 1.080
C8: C7 1.429, N9 1.158
N9: C8 1.158

Angles: C1–O2–C3 112°, O2–C3–C4 106°, C3–C4–O5 110°, C3–C4–C6 111°, O5–C4–C6 110°, C4–C6–C7 123°, C6–C7–C8 121°, C7–C8–N9 179°

atom x y z
C1 1.236 -2.300 -1.736
O2 0.168 -1.420 -1.452
C3 0.557 -0.383 -0.581
C4 -0.700 0.410 -0.267
O5 -1.674 -0.432 0.304
C6 -0.394 1.530 0.668
C7 -0.938 1.636 1.882
C8 -0.611 2.721 2.753
N9 -0.349 3.593 3.469
H10 0.854 -3.066 -2.402
H11 2.057 -1.770 -2.226
H12 1.612 -2.766 -0.821
H13 1.311 0.260 -1.051
H14 0.970 -0.795 0.347
H15 -1.071 0.832 -1.210
H16 -1.691 -1.228 -0.235
H17 0.309 2.277 0.318
H18 -1.646 0.902 2.238